Reaction enthalpies from bond strengths, calculated (isolated molecules, 298.15 K, bond dissociation enthalpies in kJ/mol, ±2 kJ/mol):

CCOc1cccc([N+](=O)[O-])c1 + ClCl → Cl + CCOc1cccc([N+](=O)[O-])c1Cl: ΔH -84.0 kJ/mol
  broken: H-C in CCOc1cccc([N+](=O)[O-])c1 483.2, Cl-Cl in ClCl 242.0
  formed: H-Cl in Cl 431.1, C-Cl in CCOc1cccc([N+](=O)[O-])c1Cl 378.1